Bond lengths and angles of C=CC[C@@H](CO)C[Si](C)(C)C, computed (gas phase, atoms numbered as in the SMILES, hydrogens last)

bond	length (Å)
C1=C2	1.332
C2-C3	1.495
C3-C4	1.535
C4-C5	1.525
C5-O6	1.420
C4-C7	1.534
C7-Si8	1.880
Si8-C9	1.876
Si8-C10	1.869
Si8-C11	1.870
C1-H12	1.081
C1-H13	1.082
C2-H14	1.087
C3-H15	1.091
C3-H16	1.095
C4-H17	1.097
C5-H18	1.095
C5-H19	1.090
O6-H20	0.959
C7-H21	1.094
C7-H22	1.097
C9-H23	1.091
C9-H24	1.093
C9-H25	1.092
C10-H26	1.091
C10-H27	1.091
C10-H28	1.091
C11-H29	1.091
C11-H30	1.091
C11-H31	1.091

angle	value (degrees)
C1-C2-C3	125.0
C2-C3-C4	113.0
C3-C4-C5	110.2
C3-C4-C7	111.3
C5-C4-C7	112.5
C4-C5-O6	113.4
C4-C7-Si8	118.5
C7-Si8-C9	111.6
C7-Si8-C10	107.8
C7-Si8-C11	110.1
C9-Si8-C10	107.9
C9-Si8-C11	109.7
C10-Si8-C11	109.7